**Bond dissociation enthalpies, computed (isolated molecules, 298.15 K, ±0.5 kcal/mol)**

COC(=O)C1COC(OC(C)=O)C1

bond: radicals formed | bond dissociation enthalpy (kcal/mol)
- C-O: methoxy radical, C[O] + CC(=O)OC1CC([C]=O)CO1 | 100.9
- C-H: COC(=O)C1[CH]C(OC(C)=O)OC1 + hydrogen atom, [H] | 100.6
- C-H: [CH2]OC(=O)C1COC(OC(C)=O)C1 + hydrogen atom, [H] | 99.7
- C-H: COC(=O)C1CO[C](OC(C)=O)C1 + hydrogen atom, [H] | 99.5
- C-H: [CH2]C(=O)OC1CC(C(=O)OC)CO1 + hydrogen atom, [H] | 99.1
- C-O: COC(=O)C1COC([O])C1 + acetyl radical, C[C]=O | 97.8
- C-H: COC(=O)C1[CH]OC(OC(C)=O)C1 + hydrogen atom, [H] | 95.5
- C-C: COC(=O)C1COC(O[C]=O)C1 + methyl radical, [CH3] | 93.5
- C-C: CO[C]=O + CC(=O)OC1C[CH]CO1 | 91.7
- C-H: COC(=O)[C]1COC(OC(C)=O)C1 + hydrogen atom, [H] | 91.6
- C-O: COC(=O)C1C[CH]OC1 + CC([O])=O | 91.0
- C-O: methyl radical, [CH3] + CC(=O)OC1CC(C([O])=O)CO1 | 87.6

COC(=O)C1COC(OC)C1

- C-H: COC(=O)C1[CH]C(OC)OC1 + hydrogen atom, [H] | 101.6
- C-O: methoxy radical, C[O] + COC1CC([C]=O)CO1 | 100.5
- C-H: [CH2]OC(=O)C1COC(OC)C1 + hydrogen atom, [H] | 99.6
- C-H: [CH2]OC1CC(C(=O)OC)CO1 + hydrogen atom, [H] | 97.4
- C-H: CO[C]1CC(C(=O)OC)CO1 + hydrogen atom, [H] | 97.3
- C-H: COC(=O)C1[CH]OC(OC)C1 + hydrogen atom, [H] | 94.9
- C-C: CO[C]=O + COC1C[CH]CO1 | 91.4
- C-H: COC(=O)[C]1COC(OC)C1 + hydrogen atom, [H] | 90.8
- C-O: COC(=O)C1C[CH]OC1 + methoxy radical, C[O] | 90.4
- C-O: methyl radical, [CH3] + COC1CC(C([O])=O)CO1 | 87.6
- C-O: COC(=O)C1COC([O])C1 + methyl radical, [CH3] | 84.3